Conformers of C#C[C@H](CN)S(=O)(=O)c1nc(SC(=O)OC)n(C(C)=O)n1, calculated (isolated molecules, atoms numbered as in the SMILES, hydrogens last, machine-learned potential, ±0.1 kcal/mol)

conformer: shape, relative energy (kcal/mol)
1: C2-C3-C4-N5 161°; C3-C4-N5-H26 73°; C2-C3-S6-O7 -68°; C3-S6-C9-N10 63°; N10-C11-S12-C13 -123°; hydrogen bond N5-H···O8 2.22 Å, 0.00
2: C2-C3-C4-N5 159°; C3-C4-N5-H26 -174°; C2-C3-S6-O7 55°; C3-S6-C9-N10 126°; N10-C11-S12-C13 124°; hydrogen bond N5-H···O8 2.29 Å, 1.70
3: C2-C3-C4-N5 -47°; C3-C4-N5-H26 -60°; C2-C3-S6-O7 82°; C3-S6-C9-N10 -156°; N10-C11-S12-C13 123°; hydrogen bond N5-H···O7 2.29 Å, 1.72
4: C2-C3-C4-N5 66°; C3-C4-N5-H26 -67°; C2-C3-S6-O7 77°; C3-S6-C9-N10 51°; N10-C11-S12-C13 125°, 2.01
5: C2-C3-C4-N5 -60°; C3-C4-N5-H26 64°; C2-C3-S6-O7 41°; C3-S6-C9-N10 -49°; N10-C11-S12-C13 123°, 2.37